Tautomeric equilibria (computed, isolated molecules, 298.15 K, ±0.7 kcal/mol):

tautomer A: tautomer B; ΔH (A to B) (kcal/mol); ΔG (A to B) (kcal/mol); B at equilibrium (%)
C=C(O)Oc1cccc(OP(=O)(O)O)c1: CC(=O)Oc1cccc(OP(=O)(O)O)c1; -26.0; -25.6; >99